## Reaction enthalpies from bond strengths, computed (gas phase, 298.15 K, bond dissociation enthalpies in kJ/mol, ±2 kJ/mol)

O=[N+]([O-])c1cccc(Br)n1 + Cl (hydrogen chloride) -> O=[N+]([O-])c1cccc(Cl)n1 + Br (hydrogen bromide)
Broken: C-Br in O=[N+]([O-])c1cccc(Br)n1 324.5, Cl-H in Cl (hydrogen chloride) 431.1
Formed: C-Cl in O=[N+]([O-])c1cccc(Cl)n1 388.7, Br-H in Br (hydrogen bromide) 364.7
ΔH = 755.6 - 753.4 = 2.2 kJ/mol